Isomers, calculated (gas phase, 298.15 K)

C11H11NO5 (±0.03 eV)

| isomer | enthalpy above the lowest of these (eV) |
| --- | --- |
| CC(=O)NCOC(=O)c1cccc(C(=O)O)c1 | 0.000 |
| Nc1ccc(CC(=O)OC(=O)CC(=O)O)cc1 | 0.394 |
| COC(=O)c1cccc(C(=O)OCC(N)=O)c1 | 0.492 |
| COc1cc(NC(C)=O)c(C=O)cc1C(=O)O | 0.747 |

C7H12N2O3 (±0.01 eV)

| isomer | enthalpy above the lowest of these (eV) |
| --- | --- |
| NC(=O)[C@H]1CCC[C@H]([N+](=O)[O-])C1 | 0.000 |
| NC(=O)[C@H]1CCC[C@@H]([N+](=O)[O-])C1 | 0.034 |

C6H7ClO2 (±0.018 eV)

| isomer | enthalpy above the lowest of these (eV) |
| --- | --- |
| C=C/C=C(\Cl)C(=O)OC | 0.000 |
| CC(=O)/C=C/[C@H](Cl)C=O | 0.069 |
| COC(=O)CC#CCCl | 0.781 |
| C=CO[C@H](Cl)/C=C/C=O | 0.906 |

C9H14N2 (±0.009 eV)

| isomer | enthalpy above the lowest of these (eV) |
| --- | --- |
| CN(C)/C(=C/CC#N)C1CC1 | 0.000 |
| CN(C)/C(=C\CC#N)C1CC1 | 0.102 |